## Electron affinities of radicals (calculated, gas phase, 298.15 K, machine-learned potential, ±2 kJ/mol)

radical: anion; electron affinity (kJ/mol)
- COCCCC[CH]S(C)(=O)=O: COCCCC[CH-]S(C)(=O)=O; 197.3
- [CH2]S(=O)(=O)CCCCCOC: [CH2-]S(=O)(=O)CCCCCOC; 212.7
- CS(=O)(=O)[CH]CCCCBr: CS(=O)(=O)[CH-]CCCCBr; 221.5
- [CH2]S(=O)(=O)CCCCCBr: [CH2-]S(=O)(=O)CCCCCBr; 234.0